A distorted molecule, calculated positions (Å) and forces (eV/Å, ±0.009). Atoms in the order of the SMILES, hydrogens last

## CS(=O)(=O)/C=N\Cc1cccs1

Energy above the relaxed shape: 1.414 eV

21
positions, forces
C -1.177 1.201 -1.293 0.326 0.137 -0.045
S -1.180 -0.469 -1.865 6.049 -1.802 -1.261
O 0.437 -0.934 -2.229 -6.616 1.984 1.516
O -2.213 -0.603 -2.850 -0.019 -0.065 -0.321
C -1.781 -1.391 -0.424 0.397 -0.307 0.397
N -1.135 -1.940 0.509 -0.087 0.167 -0.204
C 0.331 -1.887 0.607 0.069 -0.097 0.106
C 0.807 -0.538 1.047 -0.005 0.026 -0.021
C 1.778 0.228 0.463 0.041 -0.022 -0.037
C 1.984 1.465 1.133 -0.033 -0.027 0.024
C 1.157 1.616 2.209 0.000 0.036 0.019
S 0.138 0.255 2.420 -0.011 0.021 0.034
H -2.190 1.473 -1.008 -0.035 -0.127 -0.016
H -0.851 1.797 -2.144 0.020 -0.009 0.004
H -0.479 1.298 -0.465 0.031 -0.019 0.009
H -2.865 -1.462 -0.445 -0.023 0.061 -0.149
H 0.609 -2.644 1.337 -0.024 0.005 0.029
H 0.801 -2.121 -0.345 -0.051 0.047 -0.071
H 2.300 -0.081 -0.430 -0.034 0.003 0.002
H 2.704 2.207 0.827 0.011 0.008 -0.003
H 1.093 2.450 2.888 -0.005 -0.020 -0.012